Conformers of COC(=O)CC(=O)NC[N+](=O)[O-] (computed, gas phase, atoms numbered as in the SMILES, hydrogens last, ±0.4 kJ/mol)

conformer	shape	energy above the lowest (kJ/mol)
1	C1-O2-C3-O4 0°; O2-C3-C5-C6 -140°; C3-C5-C6-O7 145°; C5-C6-N8-C9 172°; C6-N8-C9-N10 -76°; hydrogen bond N8-H···O4 1.96 Å	0.00
2	C1-O2-C3-O4 -1°; O2-C3-C5-C6 144°; C3-C5-C6-O7 -159°; C5-C6-N8-C9 169°; C6-N8-C9-N10 -81°; hydrogen bond N8-H···O4 1.96 Å	1.36
3	C1-O2-C3-O4 1°; O2-C3-C5-C6 -171°; C3-C5-C6-O7 177°; C5-C6-N8-C9 -172°; C6-N8-C9-N10 79°; hydrogen bond N8-H···O4 1.91 Å	1.71
4	C1-O2-C3-O4 -5°; O2-C3-C5-C6 -71°; C3-C5-C6-O7 -118°; C5-C6-N8-C9 -166°; C6-N8-C9-N10 79°	9.61
5	C1-O2-C3-O4 1°; O2-C3-C5-C6 73°; C3-C5-C6-O7 142°; C5-C6-N8-C9 -168°; C6-N8-C9-N10 78°	11.28